**Conformers (calculated, isolated molecules, atoms numbered as in the SMILES, hydrogens last, ±0.1 kcal/mol)**

CCOC[P@](C)[C@H]1CC[C@H](/C=N\c2cnno2)C1:

conformer: shape, ΔE (kcal/mol)
- 1: C1-C2-O3-C4 -178°; C2-O3-C4-P5 -180°; O3-C4-P5-C6 55°; C4-P5-C7-C8 178°; C9-C10-C11-N12 140°, 0.00
- 2: C1-C2-O3-C4 177°; C2-O3-C4-P5 -80°; O3-C4-P5-C6 -85°; C4-P5-C7-C8 174°; C9-C10-C11-N12 143°, 1.92
- 3: C1-C2-O3-C4 76°; C2-O3-C4-P5 177°; O3-C4-P5-C6 54°; C4-P5-C7-C8 178°; C9-C10-C11-N12 146°, 2.14
- 4: C1-C2-O3-C4 -179°; C2-O3-C4-P5 178°; O3-C4-P5-C6 176°; C4-P5-C7-C8 166°; C9-C10-C11-N12 59°, 2.66
- 5: C1-C2-O3-C4 179°; C2-O3-C4-P5 175°; O3-C4-P5-C6 165°; C4-P5-C7-C8 -78°; C9-C10-C11-N12 148°, 3.48

CCOC[P@](C)[C@H]1CC[C@@H](/C=N/c2cnno2)C1:

- 1: C1-C2-O3-C4 -178°; C2-O3-C4-P5 169°; O3-C4-P5-C6 174°; C4-P5-C7-C8 -79°; C9-C10-C11-N12 -124°, 0.00
- 2: C1-C2-O3-C4 -180°; C2-O3-C4-P5 -177°; O3-C4-P5-C6 -70°; C4-P5-C7-C8 176°; C9-C10-C11-N12 -122°, 0.90
- 3: C1-C2-O3-C4 83°; C2-O3-C4-P5 80°; O3-C4-P5-C6 178°; C4-P5-C7-C8 170°; C9-C10-C11-N12 -123°, 1.65
- 4: C1-C2-O3-C4 179°; C2-O3-C4-P5 -180°; O3-C4-P5-C6 166°; C4-P5-C7-C8 45°; C9-C10-C11-N12 -123°, 1.79
- 5: C1-C2-O3-C4 77°; C2-O3-C4-P5 -178°; O3-C4-P5-C6 51°; C4-P5-C7-C8 63°; C9-C10-C11-N12 -122°, 2.26

CCOC[P@](C)[C@@H]1CC[C@H](/C=N/c2cnno2)C1:

- 1: C1-C2-O3-C4 -180°; C2-O3-C4-P5 180°; O3-C4-P5-C6 53°; C4-P5-C7-C8 -68°; C9-C10-C11-N12 -2°, 0.00
- 2: C1-C2-O3-C4 -180°; C2-O3-C4-P5 -180°; O3-C4-P5-C6 54°; C4-P5-C7-C8 -68°; C9-C10-C11-N12 0°, 0.02
- 3: C1-C2-O3-C4 180°; C2-O3-C4-P5 180°; O3-C4-P5-C6 53°; C4-P5-C7-C8 -65°; C9-C10-C11-N12 123°, 0.78
- 4: C1-C2-O3-C4 -176°; C2-O3-C4-P5 175°; O3-C4-P5-C6 167°; C4-P5-C7-C8 36°; C9-C10-C11-N12 123°, 1.17
- 5: C1-C2-O3-C4 180°; C2-O3-C4-P5 176°; O3-C4-P5-C6 178°; C4-P5-C7-C8 -74°; C9-C10-C11-N12 -111°, 1.77

CP(C)[C@H](CC(=O)O)c1ccccc1:

- 1: C1-P2-C4-C5 -74°; P2-C4-C5-C6 171°; C4-C5-C6-O7 -27°; C5-C6-O8-H24 178°; P2-C4-C9-C10 -120°, 0.00
- 2: C1-P2-C4-C5 77°; P2-C4-C5-C6 168°; C4-C5-C6-O7 -31°; C5-C6-O8-H24 178°; P2-C4-C9-C10 -94°, 0.45
- 3: C1-P2-C4-C5 -170°; P2-C4-C5-C6 89°; C4-C5-C6-O7 23°; C5-C6-O8-H24 -176°; P2-C4-C9-C10 68°, 0.75
- 4: C1-P2-C4-C5 -175°; P2-C4-C5-C6 73°; C4-C5-C6-O7 28°; C5-C6-O8-H24 -177°; P2-C4-C9-C10 87°, 0.95
- 5: C1-P2-C4-C5 179°; P2-C4-C5-C6 60°; C4-C5-C6-O7 -132°; C5-C6-O8-H24 180°; P2-C4-C9-C10 -92°, 1.55

C=C/C=C(/C(=O)c1ccc(N)cc1)[Si](C)(C)C:

- 1: C1-C2-C3-C4 -180°; C3-C4-C5-O6 126°; C4-C5-C7-C8 166°; C9-C10-N11-H24 -158°; C3-C4-Si14-C15 54°, 0.00
- 2: C1-C2-C3-C4 180°; C3-C4-C5-O6 -125°; C4-C5-C7-C8 -168°; C9-C10-N11-H24 158°; C3-C4-Si14-C15 -54°, 0.00
- 3: C1-C2-C3-C4 -179°; C3-C4-C5-O6 123°; C4-C5-C7-C8 -12°; C9-C10-N11-H24 159°; C3-C4-Si14-C15 57°, 0.04
- 4: C1-C2-C3-C4 -46°; C3-C4-C5-O6 -128°; C4-C5-C7-C8 -166°; C9-C10-N11-H24 158°; C3-C4-Si14-C15 -30°, 3.65

C=C/C=C(\C(=O)c1ccc(N)cc1)[Si](C)(C)C:

- 1: C1-C2-C3-C4 -179°; C3-C4-C5-O6 -111°; C4-C5-C7-C8 1°; C9-C10-N11-H24 24°; C3-C4-Si14-C15 -12°, 0.00
- 2: C1-C2-C3-C4 -179°; C3-C4-C5-O6 -114°; C4-C5-C7-C8 4°; C9-C10-N11-H24 24°; C3-C4-Si14-C15 -14°, 0.00
- 3: C1-C2-C3-C4 180°; C3-C4-C5-O6 115°; C4-C5-C7-C8 180°; C9-C10-N11-H24 159°; C3-C4-Si14-C15 21°, 0.04
- 4: C1-C2-C3-C4 -179°; C3-C4-C5-O6 -98°; C4-C5-C7-C8 -5°; C9-C10-N11-H24 -159°; C3-C4-Si14-C15 -71°, 1.06